# Reaction thermochemistry (calculated, isolated molecules, 298.15 K, from a machine-learned potential, ±0.6 kcal/mol)

{"reaction": "C=C(C)C(N)C(=O)O + hydrogen chloride, Cl → CC(C)(Cl)C(N)C(=O)O", "type": "addition of hydrogen chloride to the C=C bond", "delta_h_kcal_per_mol": -17.6}
{"reaction": "C=C(C)C(N)C(=O)O + water, O → CC(C)(O)C(N)C(=O)O", "type": "addition of water to the C=C bond", "delta_h_kcal_per_mol": -15.6}
{"reaction": "C=C(C)C(N)C(=O)O + hydrogen chloride, Cl → CC(CCl)C(N)C(=O)O", "type": "addition of hydrogen chloride to the C=C bond", "delta_h_kcal_per_mol": -14.9}
{"reaction": "C=C(C)C(N)C(=O)O → C=C(C)CN + carbon dioxide, O=C=O", "type": "loss of carbon dioxide", "delta_h_kcal_per_mol": -5.9}